## Computed electron affinities of radicals (isolated molecules, 298.15 K, machine-learned potential, ±0.02 eV)

radical: anion | electron affinity (eV)
N#C[C]1CCCC(S)C1: N#C[C-]1CCCC(S)C1 | 1.532
N#C[C]1CCCC(F)C1: N#C[C-]1CCCC(F)C1 | 1.562
N#C[C]1CCCC(P(=O)(O)O)C1: N#C[C-]1CCCC(P(=O)(O)O)C1 | 1.653
NC(=O)[C]1CCCC(C(F)(F)F)C1: NC(=O)[C-]1CCCC(C(F)(F)F)C1 | 1.676
NC(=O)[C]1CCCC(Br)C1: NC(=O)[C-]1CCCC(Br)C1 | 1.772
NC(=O)C1CCC[C](C(=O)O)C1: NC(=O)C1CCC[C-](C(=O)O)C1 | 1.834
N#C[C]1CCCC([N+](=O)[O-])C1: N#C[C-]1CCCC([N+](=O)[O-])C1 | 1.876
NC(=O)[C]1CCCC(C(N)=O)C1: NC(=O)[C-]1CCCC(C(N)=O)C1 | 2.057
NC(=O)[C]1CCCC(C(=O)O)C1: NC(=O)[C-]1CCCC(C(=O)O)C1 | 2.101
N#CC1CCCC([S])C1: N#CC1CCCC([S-])C1 | 2.587
[NH]C(=O)C1CCCC(C(=O)O)C1: [NH-]C(=O)C1CCCC(C(=O)O)C1 | 3.093
[NH]C(=O)C1CCCC(Br)C1: [NH-]C(=O)C1CCCC(Br)C1 | 3.114
[NH]C(=O)C1CCCC(C(N)=O)C1: [NH-]C(=O)C1CCCC(C(N)=O)C1 | 3.146
[NH]C(=O)C1CCCC(C(F)(F)F)C1: [NH-]C(=O)C1CCCC(C(F)(F)F)C1 | 3.171
NC(=O)C1CCCC(C([O])=O)C1: NC(=O)C1CCCC(C(=O)[O-])C1 | 3.742
N#CC1CCCC(P([O])(=O)O)C1: N#CC1CCCC(P(=O)([O-])O)C1 | 4.514